Heats of reaction (computed, gas phase, 298.15 K, machine-learned potential, ±0.03 eV)

reaction                                                               type                                reaction enthalpy (eV)
CS(=O)(=O)C1CC(C=O)OC1=O + O → CS(=O)(=O)C1CC(C(O)O)OC1=O              hydration of the carbonyl group     -0.400
CS(=O)(=O)C1CC(C=O)OC1=O + CN → CN=CC1CC(S(C)(=O)=O)C(=O)O1 + O        imine formation with methylamine    -0.316
CS(=O)(=O)C1CC(CN)C(=O)O1 + ClCl → CS(=O)(=O)C1CC(C(N)Cl)C(=O)O1 + Cl  chlorination of a saturated carbon  -1.486
CS(=O)(=O)C1CC(CN)C(=O)O1 + ClCl → NCC1CC(S(=O)(=O)CCl)OC1=O + Cl      chlorination of a saturated carbon  -0.860
CS(=O)(=O)C1CC(CN)OC1=O + C → CC1CC(S(C)(=O)=O)C(=O)O1 + CN            exchange of groups with methane     0.245
CS(=O)(=O)C1CC(CN)OC1=O + ClCl → NCC1CC(S(=O)(=O)CCl)C(=O)O1 + Cl      chlorination of a saturated carbon  -0.973
CS(=O)(=O)C1CC(CO)OC1=O + C → CC1CC(S(C)(=O)=O)C(=O)O1 + CO            exchange of groups with methane     0.262
CS(=O)(=O)C1CC(CO)OC1=O → CS(=O)(=O)C1CC(C=O)OC1=O + [H][H]            loss of hydrogen from the alcohol   0.977
CS(=O)(=O)C1CC(Cl)C(=O)O1 + O → CS(=O)(=O)C1CC(O)C(=O)O1 + Cl          exchange of chlorine for hydroxyl   0.056
CS(=O)(=O)C1CC(Cl)C(=O)O1 → CS(=O)(=O)C1C=CC(=O)O1 + Cl                loss of hydrogen chloride           0.396
CS(=O)(=O)C1CC(Cl)OC1=O + O → CS(=O)(=O)C1CC(O)OC1=O + Cl              exchange of chlorine for hydroxyl   -0.223
CS(=O)(=O)C1CC(Cl)OC1=O + ClCl → CS(=O)(=O)C1CC(Cl)(Cl)OC1=O + Cl      chlorination of a saturated carbon  -1.072
CS(=O)(=O)C1CC(F)OC1=O + ClCl → CS(=O)(=O)C1C(=O)OC(F)C1Cl + Cl        chlorination of a saturated carbon  -0.988
CS(=O)(=O)C1CC(F)OC1=O + ClCl → CS(=O)(=O)C1(Cl)CC(F)OC1=O + Cl        chlorination of a saturated carbon  -0.999
CS(=O)(=O)C1CC(O)C(=O)O1 → CS(=O)(=O)C1CC(=O)C(=O)O1 + [H][H]          loss of hydrogen from the alcohol   1.039
CS(=O)(=O)C1CC(O)C(=O)O1 + ClCl → O=C1OC(S(=O)(=O)CCl)CC1O + Cl        chlorination of a saturated carbon  -0.964